**Bond lengths and angles (computed, gas phase, atoms numbered as in the SMILES, hydrogens last)**

CN(C)NC(=S)NCl

bond: length (Å)
- C1-N2: 1.456
- N2-C3: 1.461
- N2-N4: 1.405
- N4-C5: 1.368
- C5=S6: 1.645
- C5-N7: 1.364
- N7-Cl8: 1.683
- C1-H9: 1.086
- C1-H10: 1.097
- C1-H11: 1.087
- C3-H12: 1.088
- C3-H13: 1.097
- C3-H14: 1.087
- N4-H15: 1.014
- N7-H16: 1.011

angle: value (degrees)
- C1-N2-C3: 111.8
- C1-N2-N4: 108.8
- C3-N2-N4: 110.4
- N2-N4-C5: 120.0
- N4-C5-S6: 121.8
- N4-C5-N7: 112.1
- S6-C5-N7: 126.1
- C5-N7-Cl8: 120.3

COc1cc2c(SC)nnc([Si](C)(C)C)c2cn1

bond: length (Å)
- C1-O2: 1.427
- O2-C3: 1.341
- C3:C4: 1.388
- C4:C5: 1.392
- C5:C6: 1.441
- C6-S7: 1.751
- S7-C8: 1.796
- C6:N9: 1.303
- N9:N10: 1.379
- N10:C11: 1.315
- C11-Si12: 1.899
- Si12-C13: 1.856
- Si12-C14: 1.870
- Si12-C15: 1.870
- C11:C16: 1.437
- C16:C17: 1.403
- C17:N18: 1.324
- N18:C3: 1.338
- C16:C5: 1.405
- C1-H19: 1.084
- C1-H20: 1.087
- C1-H21: 1.087
- C4-H22: 1.080
- C8-H23: 1.085
- C8-H24: 1.087
- C8-H25: 1.085
- C13-H26: 1.089
- C13-H27: 1.091
- C13-H28: 1.089
- C14-H29: 1.092
- C14-H30: 1.090
- C14-H31: 1.091
- C15-H32: 1.090
- C15-H33: 1.092
- C15-H34: 1.091
- C17-H35: 1.082

angle: value (degrees)
- C1-O2-C3: 116.8
- O2-C3-C4: 117.1
- O2-C3-N18: 118.7
- C4-C3-N18: 124.1
- C3-C4-C5: 117.5
- C4-C5-C6: 124.9
- C4-C5-C16: 119.7
- C6-C5-C16: 115.5
- C5-C6-S7: 117.8
- C5-C6-N9: 123.4
- S7-C6-N9: 118.8
- C6-S7-C8: 100.4
- C6-N9-N10: 120.4
- N9-N10-C11: 120.8

c1cc2nn[nH]c2cc1CCc1csnn1

bond: length (Å)
- C1:C2: 1.378
- C2:C3: 1.401
- C3:N4: 1.377
- N4:N5: 1.290
- N5:N6: 1.355
- N6:C7: 1.358
- C7:C8: 1.399
- C8:C9: 1.383
- C9-C10: 1.504
- C10-C11: 1.538
- C11-C12: 1.494
- C12:C13: 1.370
- C13:S14: 1.684
- S14:N15: 1.682
- N15:N16: 1.286
- C9:C1: 1.419
- N16:C12: 1.369
- C7:C3: 1.396
- C1-H17: 1.083
- C2-H18: 1.080
- N6-H19: 1.003
- C8-H20: 1.082
- C10-H21: 1.089
- C10-H22: 1.091
- C11-H23: 1.090
- C11-H24: 1.090
- C13-H25: 1.076

angle: value (degrees)
- C2-C1-C9: 122.4
- C1-C2-C3: 117.1
- C2-C3-N4: 130.6
- C2-C3-C7: 120.5
- N4-C3-C7: 108.8
- C3-N4-N5: 108.3
- N4-N5-N6: 108.8
- N5-N6-C7: 110.9
- N6-C7-C8: 134.2
- N6-C7-C3: 103.2
- C8-C7-C3: 122.6
- C7-C8-C9: 116.8
- C8-C9-C10: 120.1
- C8-C9-C1: 120.6

O=C(C[SiH3])/N=C/CF

bond: length (Å)
- O1=C2: 1.208
- C2-C3: 1.493
- C3-Si4: 1.887
- C2-N5: 1.424
- N5=C6: 1.269
- C6-C7: 1.493
- C7-F8: 1.383
- C3-H9: 1.090
- C3-H10: 1.089
- Si4-H11: 1.474
- Si4-H12: 1.473
- Si4-H13: 1.472
- C6-H14: 1.092
- C7-H15: 1.087
- C7-H16: 1.091

angle: value (degrees)
- O1-C2-C3: 124.5
- O1-C2-N5: 122.1
- C3-C2-N5: 113.3
- C2-C3-Si4: 111.5
- C2-N5-C6: 116.2
- N5-C6-C7: 120.5
- C6-C7-F8: 109.4

ClCc1cccc(/C=C\Cc2ccccc2)c1

bond: length (Å)
- Cl1-C2: 1.803
- C2-C3: 1.493
- C3:C4: 1.392
- C4:C5: 1.391
- C5:C6: 1.388
- C6:C7: 1.399
- C7-C8: 1.472
- C8=C9: 1.340
- C9-C10: 1.503
- C10-C11: 1.514
- C11:C12: 1.395
- C12:C13: 1.390
- C13:C14: 1.391
- C14:C15: 1.390
- C15:C16: 1.392
- C7:C17: 1.395
- C17:C3: 1.393
- C16:C11: 1.395
- C2-H18: 1.086
- C2-H19: 1.085
- C4-H20: 1.082
- C5-H21: 1.081
- C6-H22: 1.082
- C8-H23: 1.084
- C9-H24: 1.084
- C10-H25: 1.090
- C10-H26: 1.093
- C12-H27: 1.082
- C13-H28: 1.081
- C14-H29: 1.081
- C15-H30: 1.081
- C16-H31: 1.083
- C17-H32: 1.082

angle: value (degrees)
- Cl1-C2-C3: 111.1
- C2-C3-C4: 120.8
- C2-C3-C17: 119.6
- C4-C3-C17: 119.6
- C3-C4-C5: 119.9
- C4-C5-C6: 120.2
- C5-C6-C7: 120.7
- C6-C7-C8: 119.9
- C6-C7-C17: 118.4
- C8-C7-C17: 121.7
- C7-C8-C9: 126.5
- C8-C9-C10: 126.5
- C9-C10-C11: 114.7
- C10-C11-C12: 121.5

O=C(Oc1nccc(B(O)O)c1NO)c1ccnnc1F

bond: length (Å)
- O1=C2: 1.195
- C2-O3: 1.353
- O3-C4: 1.389
- C4:N5: 1.308
- N5:C6: 1.341
- C6:C7: 1.385
- C7:C8: 1.400
- C8-B9: 1.582
- B9-O10: 1.353
- B9-O11: 1.359
- C8:C12: 1.393
- C12-N13: 1.439
- N13-O14: 1.445
- C2-C15: 1.490
- C15:C16: 1.377
- C16:C17: 1.394
- C17:N18: 1.327
- N18:N19: 1.334
- N19:C20: 1.309
- C20-F21: 1.326
- C12:C4: 1.395
- C20:C15: 1.399
- C6-H22: 1.081
- C7-H23: 1.080
- O10-H24: 0.973
- O11-H25: 0.960
- N13-H26: 1.015
- O14-H27: 0.961
- C16-H28: 1.080
- C17-H29: 1.080

angle: value (degrees)
- O1-C2-O3: 125.2
- O1-C2-C15: 123.4
- O3-C2-C15: 111.5
- C2-O3-C4: 116.1
- O3-C4-N5: 117.9
- O3-C4-C12: 116.3
- N5-C4-C12: 125.7
- C4-N5-C6: 116.1
- N5-C6-C7: 123.3
- C6-C7-C8: 120.1
- C7-C8-B9: 120.8
- C7-C8-C12: 116.4
- B9-C8-C12: 122.8
- C8-B9-O10: 122.4